Calculated proton affinities (isolated molecules, 298.15 K, ±3 kJ/mol)

**CNC1C(B(O)O)CCC1(O)N(O)C=O**

| ion formed | atom | proton affinity (kJ/mol) |
| --- | --- | --- |
| C[NH2+]C1C(B(O)O)CCC1(O)N(O)C=O | N | 947 |
| CNC1C(B(O)O)CCC1(O)N(O)C=[OH+] | O | 893 |

**CNC1C(Br)CC1(O)Br**

| ion formed | atom | proton affinity (kJ/mol) |
| --- | --- | --- |
| C[NH2+]C1C(Br)CC1(O)Br | N | 919 |

**CNC1C(CO)(OC)C1(Br)C(F)(F)B(O)O**

| ion formed | atom | proton affinity (kJ/mol) |
| --- | --- | --- |
| C[NH2+]C1C(CO)(OC)C1(Br)C(F)(F)B(O)O | N | 951 |
| CNC1C(C[OH2+])(OC)C1(Br)C(F)(F)B(O)O | O | 842 |

**CNC1C(O)C1C=O**

| ion formed | atom | proton affinity (kJ/mol) |
| --- | --- | --- |
| C[NH2+]C1C(O)C1C=O | N | 937 |

**CNC1CC(C#CSC)c2[nH]ncc2C(OC(F)(F)F)C1**

| ion formed | atom | proton affinity (kJ/mol) |
| --- | --- | --- |
| C[NH2+]C1CC(C#CSC)c2[nH]ncc2C(OC(F)(F)F)C1 | N | 951 |
| CNC1CC(C#CSC)c2[nH][nH+]cc2C(OC(F)(F)F)C1 | N | 939 |
| CNC1CC(C#C[SH+]C)c2[nH]ncc2C(OC(F)(F)F)C1 | S | 801 |